## Computed vibrations (isolated molecules, harmonic)

### C(=C/c1cccc(C2CC2)c1)/CC1CC1, C15H18

Vibrational wavenumbers, cm⁻¹: 30, 46, 52, 75, 104, 128, 168, 180, 245, 270, 342, 355, 377, 405, 438, 470, 506, 542, 587, 678, 707, 717, 745, 778, 792, 806, 813, 831, 845, 884, 899, 901, 921, 938, 943, 967, 984, 990, 1008, 1015, 1036, 1050, 1056, 1073, 1074, 1084, 1108, 1133, 1140, 1148, 1176, 1187, 1201, 1206, 1223, 1228, 1250, 1262, 1284, 1305, 1318, 1345, 1415, 1421, 1446, 1470, 1472, 1476, 1488, 1508, 1519, 1530, 1628, 1654, 1695, 3014, 3091, 3132, 3139, 3140, 3144, 3148, 3152, 3155, 3170, 3173, 3180, 3192, 3198, 3225, 3227, 3240, 3241
Zero-point energy: 754.0 kJ/mol
Entropy at 298.15 K (vibrations below 60 cm^-1 counted as 60): 495.7 J/(mol K)
Rotational constants (GHz): 0.747, 0.471, 0.312

### C=CC/C=C/c1cccc(C(C)C)c1, C14H18

Vibrational wavenumbers, cm⁻¹: 17, 32, 48, 87, 95, 116, 132, 217, 233, 258, 264, 272, 310, 325, 342, 413, 451, 469, 479, 572, 608, 622, 672, 712, 737, 796, 842, 870, 906, 910, 923, 932, 936, 946, 974, 982, 990, 995, 1015, 1021, 1069, 1072, 1115, 1141, 1144, 1174, 1188, 1208, 1236, 1267, 1299, 1310, 1320, 1332, 1348, 1350, 1352, 1380, 1402, 1421, 1456, 1478, 1481, 1492, 1497, 1509, 1514, 1523, 1628, 1653, 1688, 1706, 3026, 3031, 3033, 3034, 3073, 3104, 3110, 3116, 3118, 3135, 3141, 3153, 3153, 3171, 3172, 3178, 3198, 3235
Zero-point energy: 732.5 kJ/mol
Entropy at 298.15 K (vibrations below 60 cm^-1 counted as 60): 509.1 J/(mol K)
Rotational constants (GHz): 1.182, 0.284, 0.244